Deprotonation enthalpies, calculated (gas phase, 298.15 K, machine-learned potential, ±2 kJ/mol)

CC#CC1CCOC1=O:

ion formed: atom; deprotonation enthalpy (kJ/mol)
CC#C[C-]1CCOC1=O: C; 1481.3

CC#CC1COC(=O)C1:

CC#CC1[CH-]C(=O)OC1: C; 1530.2

CC#CC1COC(=O)C1B(O)O:

CC#CC1COC(=O)[C-]1B(O)O: C; 1438.5
CC#CC1COC(=O)C1B([O-])O: O; 1452.5